Distorted molecules, calculated positions (Å) and forces (eV/Å, ±0.009). Atoms in the order of the SMILES, hydrogens last

**CC(C)(C)/C=C/C=C/C=C\c1cccs1**

Energy above the relaxed shape: 3.52 eV

atom x y z Fx Fy Fz
C1 0.42 0.82 -3.66 -2.74 -1.77 6.17
C2 1.30 -0.34 -3.36 0.23 -1.54 0.44
C3 2.68 0.12 -3.76 1.34 -2.76 0.91
C4 0.87 -1.61 -4.19 -3.61 7.99 -1.70
C5 1.29 -0.79 -1.85 3.76 -1.44 -5.94
C6 0.68 -0.20 -0.92 -3.49 0.75 5.34
C7 0.79 -0.86 0.48 -5.07 7.01 -2.91
C8 0.01 -0.37 1.43 0.44 -1.33 3.99
C9 0.15 -0.91 2.92 -2.57 2.65 -2.92
C10 -0.59 -0.53 4.02 3.26 -1.99 -3.05
C11 -1.62 0.39 4.09 -1.83 2.01 3.19
C12 -2.16 0.81 5.34 2.76 -3.47 2.27
C13 -3.19 1.71 5.32 -0.02 -0.33 -1.41
C14 -3.45 2.02 4.00 -2.51 2.31 0.83
S15 -2.43 1.30 2.92 0.37 -0.45 -1.81
H16 -0.67 0.56 -3.34 1.58 0.67 -0.62
H17 0.42 1.16 -4.57 0.11 1.32 -5.25
H18 0.75 1.65 -3.03 -0.18 0.18 0.26
H19 2.77 0.38 -4.76 -0.40 0.41 -2.32
H20 3.05 0.96 -3.25 0.25 1.08 1.27
H21 3.43 -0.70 -3.66 -0.45 0.55 0.24
H22 0.84 -1.27 -5.26 -0.05 -0.53 0.78
H23 -0.11 -1.86 -3.90 -1.15 -0.46 0.25
H24 1.45 -2.35 -4.12 4.88 -5.94 0.82
H25 2.03 -1.60 -1.66 -0.82 0.62 -0.03
H26 -0.14 0.59 -1.10 1.62 -1.14 0.56
H27 1.39 -1.58 0.67 4.39 -4.98 0.86
H28 -0.66 0.43 1.24 -0.43 0.54 -0.20
H29 0.88 -1.66 2.89 1.13 -1.17 0.86
H30 -0.21 -1.03 4.88 -0.41 -0.04 1.18
H31 -1.75 0.26 6.37 -1.06 1.57 -2.78
H32 -3.75 1.94 6.17 -0.60 0.66 0.63
H33 -4.28 2.72 3.68 1.28 -0.98 0.12

**COc1ccc(C[C@@H](O)[C@@H](O)C2CC2)cc1**

Energy above the relaxed shape: 2.73 eV

atom x y z Fx Fy Fz
C1 -3.63 -0.46 4.52 -0.44 2.63 2.67
O2 -3.02 0.73 3.87 -1.36 -2.15 1.01
C3 -2.37 0.42 2.73 1.23 1.47 -1.73
C4 -2.13 -0.85 2.20 -2.28 -0.10 3.91
C5 -1.34 -0.93 1.10 0.00 -5.81 -0.41
C6 -0.81 0.06 0.47 1.69 5.49 -2.67
C7 0.04 -0.04 -0.77 -0.54 -0.86 -1.08
C8 1.49 0.04 -0.41 1.15 0.07 -0.25
O9 1.87 -0.97 0.50 -0.88 -0.05 1.82
C10 2.44 -0.26 -1.58 1.48 0.03 3.31
O11 2.32 -1.54 -2.00 -0.80 0.16 -3.71
C12 2.30 0.64 -2.63 -1.37 5.98 -6.14
C13 2.86 0.45 -4.08 -0.98 -5.94 2.82
C14 1.35 0.34 -3.88 0.27 2.30 0.32
C15 -1.05 1.41 0.95 -1.27 -4.56 0.89
C16 -1.84 1.60 2.01 -0.47 -5.70 0.98
H17 -4.23 -0.08 5.45 1.05 -0.28 -1.90
H18 -4.31 -1.00 3.91 -0.38 -0.28 -0.94
H19 -2.88 -1.10 4.97 0.55 -0.26 -0.33
H20 -2.51 -1.80 2.74 0.74 1.74 -1.13
H21 -1.15 -2.00 0.78 -0.11 1.38 -0.04
H22 -0.10 0.76 -1.57 -0.37 -0.92 1.17
H23 -0.14 -1.05 -1.24 0.24 1.11 0.28
H24 1.76 1.05 -0.04 -0.24 -0.40 0.07
H25 1.26 -0.94 1.29 0.81 -0.02 -1.16
H26 3.46 -0.10 -1.17 -0.28 -0.13 0.13
H27 2.45 -2.08 -1.29 0.47 -2.29 2.96
H28 2.31 1.79 -2.41 -0.07 -2.33 0.17
H29 3.24 1.18 -4.69 1.00 2.05 -1.06
H30 3.37 -0.61 -4.15 -0.89 2.44 -0.20
H31 0.88 -0.62 -3.78 -0.01 -0.36 -0.45
H32 0.71 1.18 -4.39 1.24 -1.65 1.43
H33 -0.77 2.22 0.45 1.74 3.31 -2.37
H34 -2.01 2.48 2.41 -0.92 3.94 1.64

**CO/C=C\[C@@H](O)CCl**

Energy above the relaxed shape: 5.13 eV

atom x y z Fx Fy Fz
C1 -1.90 2.23 0.00 -3.90 -4.73 -4.32
O2 -1.12 1.03 0.00 -0.37 1.05 -0.90
C3 -0.10 1.04 0.84 4.37 -0.87 0.23
C4 1.03 0.19 0.49 -1.57 9.60 10.84
C5 1.21 -0.66 -0.48 -3.54 -5.22 -7.18
O6 2.45 -1.01 -0.89 3.45 11.77 6.31
C7 0.35 -1.98 -0.03 -4.10 2.46 -5.35
Cl8 0.46 -3.38 -1.28 -0.02 0.89 0.12
H9 -3.00 1.69 -0.49 3.13 2.28 0.46
H10 -1.62 3.16 -0.42 0.92 0.42 -0.70
H11 -2.30 2.24 0.89 -1.45 1.24 5.11
H12 -0.09 1.85 1.76 -0.02 -2.36 -2.46
H13 1.79 0.45 1.33 -0.84 -1.20 -1.65
H14 0.78 -0.19 -1.43 -0.73 -0.82 0.97
H15 2.39 -1.74 -1.21 -0.65 -12.65 -5.85
H16 0.78 -2.48 0.69 2.21 -1.88 4.56
H17 -0.84 -1.83 0.10 3.12 0.03 -0.18

**COC[C@@H]1CCC=C1CCO**

Energy above the relaxed shape: 5.34 eV

atom x y z Fx Fy Fz
C1 -1.52 -1.48 1.97 0.86 -2.06 2.62
O2 -0.49 -0.88 1.34 2.15 -1.13 -4.12
C3 -0.36 -1.58 -0.01 -0.03 5.84 1.16
C4 0.65 -0.85 -0.82 4.39 0.87 0.81
C5 2.21 -0.99 -0.19 -7.53 4.24 3.98
C6 2.21 0.48 0.62 6.12 -1.12 -4.26
C7 1.37 1.33 -0.21 -1.71 -0.16 -3.09
C8 0.54 0.67 -1.16 2.57 -1.40 7.59
C9 -0.68 1.20 -1.60 1.61 3.66 -6.25
C10 -1.67 1.94 -0.88 -2.05 4.41 3.28
O11 -2.24 1.11 0.16 -1.21 1.18 -1.65
H12 -2.44 -1.39 1.50 -1.46 0.09 -0.68
H13 -1.28 -2.54 2.28 -0.41 0.48 -0.89
H14 -1.45 -1.01 2.91 -1.08 0.86 1.63
H15 -1.23 -1.26 -0.53 -1.79 -0.67 -0.26
H16 -0.21 -2.59 0.04 0.34 -2.69 0.55
H17 0.69 -1.25 -1.77 -0.07 -1.83 -2.34
H18 2.96 -1.09 -0.81 3.61 -0.54 -3.20
H19 2.14 -1.61 0.64 0.37 -1.93 0.79
H20 2.15 0.41 1.65 -0.81 -0.04 1.65
H21 3.54 0.77 0.47 -3.69 -0.24 0.56
H22 1.40 2.41 -0.36 0.22 0.11 0.86
H23 -0.18 2.05 -2.45 -2.02 -2.13 1.56
H24 -1.23 0.48 -2.07 -0.90 -1.77 -1.97
H25 -1.12 2.85 -0.36 -1.25 -1.39 -0.83
H26 -2.59 2.43 -1.47 2.35 -1.52 0.93
H27 -1.46 0.82 0.57 1.44 -1.11 1.58